# Computed bond strengths (isolated molecules, 298.15 K, ±2 kJ/mol)

## CC(=O)NCNC(=O)NCC(F)(F)F

bond	radicals formed	bond dissociation enthalpy (kJ/mol)
C-C	[CH3] + O=[C]NCNC(=O)NCC(F)(F)F	376
C-N	[CH2]NC(C)=O + [NH]C(=O)NCC(F)(F)F	381
C-C	[CH2]NC(=O)NCNC(C)=O + F[C](F)F	391
C-N	CC(=O)NCNC([NH])=O + [CH2]C(F)(F)F	391
C-H	CC(=O)N[CH]NC(=O)NCC(F)(F)F + [H]	391
C-H	CC(=O)NCNC(=O)N[CH]C(F)(F)F + [H]	397
C-N	CC([NH])=O + [CH2]NC(=O)NCC(F)(F)F	399
C-N	CC(=O)NCN[C]=O + [NH]CC(F)(F)F	406
C-H	[CH2]C(=O)NCNC(=O)NCC(F)(F)F + [H]	411
C-N	CC(=O)NC[NH] + O=[C]NCC(F)(F)F	415
C-N	C[C]=O + [NH]CNC(=O)NCC(F)(F)F	418
N-H	CC(=O)NCNC(=O)[N]CC(F)(F)F + [H]	438
N-H	CC(=O)NC[N]C(=O)NCC(F)(F)F + [H]	443
N-H	CC(=O)[N]CNC(=O)NCC(F)(F)F + [H]	459
C-F	CC(=O)NCNC(=O)NC[C](F)F + [F]	535

## NCc1cc(Cl)nc(C=O)n1

bond	radicals formed	bond dissociation enthalpy (kJ/mol)
C-H	N[CH]c1cc(Cl)nc(C=O)n1 + [H]	309
C-N	[NH2] + [CH2]c1cc(Cl)nc(C=O)n1	321
C-C	NCc1cc(Cl)n[c]n1 + [CH]=O	383
C-H	NCc1cc(Cl)nc([C]=O)n1 + [H]	384
C-Cl	NCc1c[c]nc(C=O)n1 + [Cl]	388
C-C	[CH2]N + O=Cc1n[c]cc(Cl)n1	396
N-H	[NH]Cc1cc(Cl)nc(C=O)n1 + [H]	418
C-H	NCc1[c]c(Cl)nc(C=O)n1 + [H]	486

## NS(=O)(=O)C(S)C(=O)N(C=CF)c1nncn1C(F)(F)F

bond	radicals formed	bond dissociation enthalpy (kJ/mol)
C-S	N[S](=O)=O + O=C([CH]S)N(C=CF)c1nncn1C(F)(F)F	234
C-S	NS(=O)(=O)[CH]C(=O)N(C=CF)c1nncn1C(F)(F)F + [SH]	301
C-N	NS(=O)(=O)C(S)[C]=O + FC=C[N]c1nncn1C(F)(F)F	304
N-S	[NH2] + O=C(C(S)[S](=O)=O)N(C=CF)c1nncn1C(F)(F)F	331
C-C	NS(=O)(=O)[CH]S + O=[C]N(C=CF)c1nncn1C(F)(F)F	340
C-N	NS(=O)(=O)C(S)C(=O)N(C=CF)C1=NN=C[N]1 + F[C](F)F	352
S-H	NS(=O)(=O)C([S])C(=O)N(C=CF)c1nncn1C(F)(F)F + [H]	373
C-H	NS(=O)(=O)[C](S)C(=O)N(C=CF)c1nncn1C(F)(F)F + [H]	385
C-N	NS(=O)(=O)C(S)C(=O)[N]C=CF + FC(F)(F)n1[c]nnc1	395
C-N	NS(=O)(=O)C(S)C(=O)[N]c1nncn1C(F)(F)F + [CH]=CF	412
N-H	[NH]S(=O)(=O)C(S)C(=O)N(C=CF)c1nncn1C(F)(F)F + [H]	457
C-H	NS(=O)(=O)C(S)C(=O)N([C]=CF)c1nncn1C(F)(F)F + [H]	477
C-H	NS(=O)(=O)C(S)C(=O)N(C=[C]F)c1nncn1C(F)(F)F + [H]	482
C-H	NS(=O)(=O)C(S)C(=O)N(C=CF)c1nn[c]n1C(F)(F)F + [H]	500
C-F	[CH]=CN(C(=O)C(S)S(N)(=O)=O)c1nncn1C(F)(F)F + [F]	510
C-F	NS(=O)(=O)C(S)C(=O)N(C=CF)c1nncn1[C](F)F + [F]	520

## C#CC1CCCC(CC)O1

bond	radicals formed	bond dissociation enthalpy (kJ/mol)
C-H	C#C[C]1CCCC(CC)O1 + [H]	359
C-C	C#CC1CCC[CH]O1 + [CH2]C	371
C-C	C#CC1CCCC([CH2])O1 + [CH3]	380
C-H	C#CC1CCC[C](CC)O1 + [H]	401
C-H	C#CC1C[CH]CC(CC)O1 + [H]	415
C-H	C#CC1CCCC([CH]C)O1 + [H]	418
C-H	C#CC1CC[CH]C(CC)O1 + [H]	421
C-H	C#CC1[CH]CCC(CC)O1 + [H]	422
C-H	C#CC1CCCC(C[CH2])O1 + [H]	425
C-C	[C]#C + CCC1CCC[CH]O1	503
C-H	[C]#CC1CCCC(CC)O1 + [H]	554

## CC(C)(C)c1cccc(NCC#N)c1

bond	radicals formed	bond dissociation enthalpy (kJ/mol)
C-N	CC(C)(C)c1cccc([NH])c1 + [CH2]C#N	265
C-C	[CH3] + C[C](C)c1cccc(NCC#N)c1	317
C-H	CC(C)(C)c1cccc(N[CH]C#N)c1 + [H]	341
N-H	CC(C)(C)c1cccc([N]CC#N)c1 + [H]	371
C-C	C[C](C)C + N#CCNc1c[c]ccc1	413
C-N	CC(C)(C)c1c[c]ccc1 + N#CC[NH]	425
C-H	[CH2]C(C)(C)c1cccc(NCC#N)c1 + [H]	429
C-C	[CH2]Nc1cccc(C(C)(C)C)c1 + [C]#N	456
C-H	CC(C)(C)c1[c]c(NCC#N)ccc1 + [H]	464
C-H	CC(C)(C)c1c[c]cc(NCC#N)c1 + [H]	470
C-H	CC(C)(C)c1[c]ccc(NCC#N)c1 + [H]	470
C-H	CC(C)(C)c1cc[c]c(NCC#N)c1 + [H]	473

## C=CC(C#CC)CC(C=C)C(F)F

bond	radicals formed	bond dissociation enthalpy (kJ/mol)
C-C	C=C[CH]C#CC + [CH2]C(C=C)C(F)F	285
C-H	C=C[C](C#CC)CC(C=C)C(F)F + [H]	323
C-C	[CH2]C(C#CC)C=C + C=C[CH]C(F)F	328
C-C	C=C[CH]CC(C#CC)C=C + F[CH]F	338
C-H	C=C[C](CC(C#CC)C=C)C(F)F + [H]	359
C-C	[CH]=C + C=CC(C[CH]C#CC)C(F)F	371
C-H	[CH2]C#CC(C=C)CC(C=C)C(F)F + [H]	381
C-C	C=CC(C#CC)C[CH]C(F)F + [CH]=C	421
C-H	C=CC(C#CC)[CH]C(C=C)C(F)F + [H]	423
C-H	C=CC(C#CC)CC(C=C)[C](F)F + [H]	424
C-H	C=[C]C(CC(C#CC)C=C)C(F)F + [H]	456
C-H	C=[C]C(C#CC)CC(C=C)C(F)F + [H]	458
C-C	C=C[CH]CC(C=C)C(F)F + [C]#CC	458
C-H	[CH]=CC(CC(C#CC)C=C)C(F)F + [H]	466
C-H	[CH]=CC(C#CC)CC(C=C)C(F)F + [H]	467
C-F	C=CC(C#CC)CC([CH]F)C=C + [F]	507
C-C	[C]#CC(C=C)CC(C=C)C(F)F + [CH3]	523

## CCC1CC(OC)CO1

bond	radicals formed	bond dissociation enthalpy (kJ/mol)
C-O	CCC1CC([O])CO1 + [CH3]	350
C-O	CCC1C[CH]CO1 + C[O]	356
C-C	[CH2]C + COC1C[CH]OC1	361
C-C	[CH3] + [CH2]C1CC(OC)CO1	379
C-H	CCC1CC(OC)[CH]O1 + [H]	387
C-H	CC[C]1CC(OC)CO1 + [H]	394
C-H	[CH2]OC1COC(CC)C1 + [H]	401
C-H	CCC1C[C](OC)CO1 + [H]	402
C-H	C[CH]C1CC(OC)CO1 + [H]	419
C-H	CCC1[CH]C(OC)CO1 + [H]	419
C-H	[CH2]CC1CC(OC)CO1 + [H]	425

## CNc1ncno1

bond	radicals formed	bond dissociation enthalpy (kJ/mol)
C-N	[CH3] + [NH]c1ncno1	336
C-H	[CH2]Nc1ncno1 + [H]	395
N-H	C[N]c1ncno1 + [H]	399
C-N	C[NH] + [c]1ncno1	483
C-H	CNc1n[c]no1 + [H]	492